Relaxed molecules, computed positions (Å). Atoms in no particular order

atom,x (Å),y (Å),z (Å)
H1,1.112,0.777,3.016
H2,-0.923,1.918,2.010
H3,-2.914,0.562,2.291
C4,-0.841,0.853,2.178
C5,0.541,0.299,-0.550
C6,-1.934,0.109,2.331
N7,0.379,-0.227,-4.123
C8,0.887,0.301,-1.843
H9,1.560,-1.434,2.349
H10,-1.878,-0.953,2.517
C11,0.559,0.317,2.196
H12,-0.237,-0.567,-4.836
H13,0.127,-1.567,1.581
S14,1.484,0.988,0.728
O15,-1.077,-0.865,-2.518
N16,0.604,-1.107,2.347
H17,1.178,0.318,-4.383
H18,1.820,0.732,-2.184
C19,-0.037,-0.310,-2.827
H20,-0.413,-0.145,-0.279

Bonds of each atom but hydrogen, with their lengths:
C4: H2 1.081, C6 1.331, C11 1.499
C5: C8 1.338, S14 1.731, H20 1.087
C6: H3 1.080, C4 1.331, H10 1.080
N7: H12 1.002, H17 1.002, C19 1.364
C8: C5 1.338, H18 1.083, C19 1.482
C11: H1 1.091, C4 1.499, S14 1.860, N16 1.433
S14: C5 1.731, C11 1.860
O15: C19 1.219
N16: H9 1.010, C11 1.433, H13 1.013
C19: N7 1.364, C8 1.482, O15 1.219

Double bonds: C4=C6, C5=C8, O15=C19

SMILES: C=C[C@@H](N)S/C=C/C(N)=O

Atoms in the order of the SMILES: C6, C4, C11, N16, S14, C5, C8, C19, N7, O15

atom,x (Å),y (Å),z (Å)
N1,1.480,0.448,1.034
Cl2,-0.476,0.930,2.781
H3,-1.742,-1.248,-0.822
H4,1.756,1.732,2.600
O5,0.583,-1.617,0.631
H6,-0.413,-1.637,-1.925
C7,-1.000,-0.829,-1.498
H8,0.597,0.617,-1.486
C9,-0.124,0.180,-0.794
C10,0.626,-0.449,0.347
H11,-0.725,1.003,-0.403
F12,-1.670,-0.185,-2.528
C13,1.108,1.055,2.062

Bonds of each atom but hydrogen, with their lengths:
N1: C10 1.416, C13 1.250
Cl2: C13 1.744
O5: C10 1.203
C7: H3 1.088, H6 1.086, C9 1.510, F12 1.387
C9: C7 1.510, H8 1.091, C10 1.503, H11 1.092
C10: N1 1.416, O5 1.203, C9 1.503
F12: C7 1.387
C13: N1 1.250, Cl2 1.744, H4 1.081

Double bonds: N1=C13, O5=C10

SMILES: O=C(CCF)/N=C\Cl

Atoms in the order of the SMILES: O5, C10, C9, C7, F12, N1, C13, Cl2